Computed positions (Å), relaxed molecules. Atoms in the order of the SMILES, hydrogens last

atom x y z
C1 -2.151 -0.166 2.854
O2 -1.205 0.804 2.394
C3 -1.176 0.953 1.057
O4 -1.884 0.334 0.303
C5 -0.153 1.945 0.657
C6 -0.169 2.413 -0.772
C7 0.912 1.486 -0.335
C8 0.974 0.068 -0.790
C9 1.423 -0.921 0.086
C10 1.510 -2.247 -0.314
C11 1.142 -2.569 -1.608
F12 1.222 -3.851 -2.005
C13 0.694 -1.619 -2.504
C14 0.613 -0.296 -2.084
H15 -1.904 -1.149 2.461
H16 -2.076 -0.156 3.936
H17 -3.155 0.101 2.536
H18 0.168 2.618 1.436
H19 -0.963 1.994 -1.373
H20 0.081 3.445 -0.962
H21 1.876 1.942 -0.151
H22 1.698 -0.650 1.097
H23 1.852 -3.023 0.355
H24 0.412 -1.915 -3.504
H25 0.259 0.460 -2.771

SMILES: COC(=O)[C@@H]1C[C@@H]1c1ccc(F)cc1


atom x y z
C1 1.484 2.651 -5.845
O2 1.845 1.579 -4.993
C3 1.203 1.505 -3.799
C4 1.568 0.430 -2.980
C5 0.975 0.261 -1.746
C6 -0.003 1.157 -1.281
C7 -0.665 1.021 0.011
C8 -0.475 0.048 0.925
C9 -1.202 0.024 2.172
C10 -1.095 -0.898 3.158
C11 -0.221 -2.054 3.132
C12 -0.083 -2.969 4.109
C13 -0.813 -3.001 5.412
O14 -1.566 -4.203 5.554
C15 -0.347 2.221 -2.111
C16 0.240 2.406 -3.361
H17 1.701 3.613 -5.379
H18 0.427 2.604 -6.110
H19 2.088 2.537 -6.739
H20 2.320 -0.259 -3.338
H21 1.276 -0.578 -1.136
H22 -1.391 1.795 0.244
H23 0.237 -0.742 0.728
H24 -1.903 0.837 2.322
H25 -1.716 -0.758 4.033
H26 0.377 -2.195 2.241
H27 0.602 -3.794 3.949
H28 -0.103 -3.012 6.239
H29 -1.453 -2.128 5.539
H30 -2.147 -4.269 4.794
H31 -1.097 2.927 -1.777
H32 -0.062 3.244 -3.970

SMILES: COc1ccc(/C=C/C=C\C=C/CO)cc1


atom x y z
N1 -1.005 0.739 4.530
C2 -0.622 0.270 3.273
C3 0.404 0.900 2.565
C4 0.752 0.466 1.295
C5 0.073 -0.595 0.705
N6 0.422 -0.991 -0.627
C7 0.906 -2.237 -0.910
O8 1.189 -2.653 -2.009
O9 1.045 -2.987 0.208
C10 0.256 -0.032 -1.669
C11 -0.868 0.792 -1.644
C12 -1.046 1.768 -2.616
C13 -0.092 1.898 -3.608
F14 -0.257 2.840 -4.552
C15 1.030 1.091 -3.656
C16 1.206 0.123 -2.675
C17 -0.959 -1.215 1.396
C18 -1.298 -0.794 2.673
H19 -1.451 0.050 5.113
H20 -0.280 1.225 5.030
H21 0.932 1.732 3.013
H22 1.546 0.959 0.750
H23 1.396 -3.825 -0.110
H24 -1.598 0.676 -0.857
H25 -1.910 2.416 -2.612
H26 1.755 1.225 -4.444
H27 2.070 -0.521 -2.702
H28 -1.489 -2.037 0.936
H29 -2.103 -1.284 3.205

SMILES: Nc1ccc(N(C(=O)O)c2ccc(F)cc2)cc1


atom x y z
C1 -1.516 -1.020 -1.057
O2 -0.380 -0.172 -1.071
C3 0.494 -0.482 -0.050
N4 0.067 -0.083 1.292
C5 1.182 0.631 0.607
N6 0.977 1.956 0.143
H7 -1.222 -2.064 -1.199
H8 -2.054 -0.921 -0.115
H9 -2.150 -0.712 -1.882
H10 0.990 -1.442 -0.164
H11 0.425 -0.731 1.985
H12 2.175 0.448 0.993
H13 0.886 2.597 0.918
H14 0.125 1.994 -0.401

SMILES: CO[C@@H]1N[C@@H]1N


atom x y z
C1 0.667 -2.148 -4.155
O2 1.425 -1.399 -3.225
C3 0.729 -0.645 -2.333
C4 1.497 0.080 -1.419
C5 0.878 0.878 -0.474
C6 -0.516 0.979 -0.414
C7 -1.169 1.816 0.648
C8 -1.542 1.000 1.901
N9 -2.732 0.186 1.532
O10 -2.567 -1.007 1.604
N11 -0.491 0.184 2.418
C12 0.612 0.728 2.991
C13 1.676 -0.251 3.416
O14 0.734 1.934 3.137
C15 -1.265 0.254 -1.332
C16 -0.659 -0.556 -2.292
H17 0.059 -1.498 -4.785
H18 0.023 -2.868 -3.648
H19 1.388 -2.678 -4.769
H20 2.574 0.005 -1.473
H21 1.480 1.441 0.228
H22 -2.080 2.285 0.277
H23 -0.494 2.600 0.986
H24 -1.907 1.693 2.663
H25 -0.561 -0.805 2.252
H26 1.342 -1.285 3.370
H27 2.538 -0.126 2.764
H28 1.984 -0.010 4.430
H29 -2.346 0.317 -1.309
H30 -1.275 -1.101 -2.990

SMILES: COc1ccc(C[C@@H](N=O)NC(C)=O)cc1


atom x y z
C1 -3.051 -2.464 1.265
C2 -1.816 -2.039 1.045
O3 -1.598 -0.704 0.756
C4 -0.316 -0.321 0.548
O5 0.639 -1.039 0.601
C6 -0.294 1.164 0.267
O7 1.021 1.603 -0.004
C8 1.489 1.240 -1.225
C9 2.926 1.622 -1.377
O10 0.807 0.685 -2.043
H11 -3.895 -1.791 1.224
H12 -3.218 -3.504 1.489
H13 -0.927 -2.649 1.066
H14 -0.967 1.375 -0.562
H15 -0.626 1.698 1.152
H16 3.522 0.997 -0.714
H17 3.073 2.658 -1.083
H18 3.233 1.467 -2.404

SMILES: C=COC(=O)COC(C)=O